## Bond strengths (computed, isolated molecules, 298.15 K, some bonds left out, ±0.4 kcal/mol)

### CC(CC=O)S(C)=O

| bond | radicals formed | bond dissociation enthalpy (kcal/mol) |
| --- | --- | --- |
| C-H | [CH2]S(=O)C(C)CC=O + [H] | 100.9 |
| C-H | [CH2]C(CC=O)S(C)=O + [H] | 100.0 |
| C-H | C[C](CC=O)S(C)=O + [H] | 94.7 |
| C-H | CC(C[C]=O)S(C)=O + [H] | 89.8 |
| C-H | CC([CH]C=O)S(C)=O + [H] | 89.7 |
| C-C | [CH3] + CS(=O)[CH]CC=O | 88.0 |
| C-C | [CH2]C(C)S(C)=O + [CH]=O | 82.7 |
| C-C | C[CH]S(C)=O + [CH2]C=O | 80.9 |
| C-S | CC(CC=O)[S]=O + [CH3] | 54.2 |
| C-S | C[CH]CC=O + C[S]=O | 53.3 |

### CCC[N+](=O)[O-]

| bond | radicals formed | bond dissociation enthalpy (kcal/mol) |
| --- | --- | --- |
| C-H | [CH2]CC[N+](=O)[O-] + [H] | 102.1 |
| C-H | C[CH]C[N+](=O)[O-] + [H] | 99.2 |
| C-H | CC[CH][N+](=O)[O-] + [H] | 96.8 |
| C-C | [CH3] + [CH2]C[N+](=O)[O-] | 91.4 |
| C-C | [CH2]C + [CH2][N+](=O)[O-] | 90.6 |
| C-N | [CH2]CC + O=[N+][O-] | 62.4 |

### COCC(=O)F

| bond | radicals formed | bond dissociation enthalpy (kcal/mol) |
| --- | --- | --- |
| C-F | COC[C]=O + [F] | 120.4 |
| C-H | [CH2]OCC(=O)F + [H] | 98.1 |
| C-C | [CH2]OC + O=[C]F | 90.5 |
| C-H | CO[CH]C(=O)F + [H] | 86.8 |
| C-O | [CH3] + [O]CC(=O)F | 86.0 |
| C-O | C[O] + [CH2]C(=O)F | 79.0 |

### CCCNCCN

| bond | radicals formed | bond dissociation enthalpy (kcal/mol) |
| --- | --- | --- |
| C-H | [CH2]CCNCCN + [H] | 100.9 |
| N-H | CCCNCC[NH] + [H] | 99.2 |
| C-H | C[CH]CNCCN + [H] | 98.7 |
| N-H | CCC[N]CCN + [H] | 93.4 |
| C-H | CCCNC[CH]N + [H] | 93.0 |
| C-H | CC[CH]NCCN + [H] | 91.9 |
| C-H | CCCN[CH]CN + [H] | 90.2 |
| C-C | [CH3] + [CH2]CNCCN | 89.2 |
| C-N | [CH2]CNCCC + [NH2] | 86.3 |
| C-N | CCC[NH] + [CH2]CN | 83.2 |
| C-N | [CH2]CC + [NH]CCN | 81.9 |
| C-C | [CH2]C + [CH2]NCCN | 80.2 |
| C-C | [CH2]NCCC + [CH2]N | 75.3 |

### N#CN1CC1

| bond | radicals formed | bond dissociation enthalpy (kcal/mol) |
| --- | --- | --- |
| C-H | N#CN1[CH]C1 + [H] | 107.2 |
| C-N | [C]#N + C1C[N]1 | 105.9 |

### CC(=O)OCC(=O)OO

| bond | radicals formed | bond dissociation enthalpy (kcal/mol) |
| --- | --- | --- |
| C-O | C[C]=O + [O]CC(=O)OO | 101.5 |
| C-H | [CH2]C(=O)OCC(=O)OO + [H] | 98.8 |
| C-C | [CH3] + O=[C]OCC(=O)OO | 97.2 |
| O-H | CC(=O)OCC(=O)O[O] + [H] | 96.2 |
| C-H | CC(=O)O[CH]C(=O)OO + [H] | 92.4 |
| C-O | CC([O])=O + [CH2]C(=O)OO | 81.3 |
| C-O | CC(=O)OC[C]=O + [O]O | 81.0 |
| O-O | CC(=O)OCC([O])=O + [OH] | 46.2 |

### CCC=CC(C)=O

| bond | radicals formed | bond dissociation enthalpy (kcal/mol) |
| --- | --- | --- |
| C-H | CCC=[C]C(C)=O + [H] | 109.4 |
| C-H | CC[C]=CC(C)=O + [H] | 107.2 |
| C-H | [CH2]CC=CC(C)=O + [H] | 102.1 |
| C-C | [CH2]C + [CH]=CC(C)=O | 100.8 |
| C-C | [CH]=CCC + C[C]=O | 97.1 |
| C-H | [CH2]C(=O)C=CCC + [H] | 96.3 |
| C-C | CCC=C[C]=O + [CH3] | 83.8 |
| C-H | C[CH]C=CC(C)=O + [H] | 81.3 |
| C-C | [CH3] + [CH2]C=CC(C)=O | 72.7 |

### CC(O)C(=O)OCCN

| bond | radicals formed | bond dissociation enthalpy (kcal/mol) |
| --- | --- | --- |
| O-H | CC([O])C(=O)OCCN + [H] | 110.3 |
| C-H | [CH2]C(O)C(=O)OCCN + [H] | 102.8 |
| C-O | CC(O)[C]=O + NCC[O] | 101.1 |
| N-H | CC(O)C(=O)OCC[NH] + [H] | 100.7 |
| C-H | CC(O)C(=O)O[CH]CN + [H] | 98.9 |
| C-O | CC(O)C([O])=O + [CH2]CN | 92.7 |
| C-C | C[CH]O + NCCO[C]=O | 89.9 |
| C-O | C[CH]C(=O)OCCN + [OH] | 89.5 |
| C-H | CC(O)C(=O)OC[CH]N + [H] | 88.8 |
| C-N | [CH2]COC(=O)C(C)O + [NH2] | 86.9 |
| C-C | [CH2]OC(=O)C(C)O + [CH2]N | 83.4 |
| C-H | C[C](O)C(=O)OCCN + [H] | 82.1 |
| C-C | [CH3] + NCCOC(=O)[CH]O | 76.3 |